Conformers of CC(=O)CCC(=O)[C@@H](O)NC(C)=O, calculated (gas phase, atoms numbered as in the SMILES, hydrogens last, from a machine-learned potential, ±0.4 kJ/mol):

conformer: shape | ΔE (kJ/mol)
1: C1-C2-C4-C5 179°; C2-C4-C5-C6 -64°; C4-C5-C6-O7 -30°; C5-C6-C8-O9 47°; C6-C8-O9-H22 -179°; hydrogen bond O9-H···O13 2.10 Å | 0.00
2: C1-C2-C4-C5 174°; C2-C4-C5-C6 -61°; C4-C5-C6-O7 -31°; C5-C6-C8-O9 175°; C6-C8-O9-H22 7°; hydrogen bond O9-H···O7 1.99 Å | 5.13
3: C1-C2-C4-C5 -175°; C2-C4-C5-C6 -174°; C4-C5-C6-O7 1°; C5-C6-C8-O9 49°; C6-C8-O9-H22 -179°; hydrogen bond O9-H···O13 2.09 Å | 8.22
4: C1-C2-C4-C5 176°; C2-C4-C5-C6 -55°; C4-C5-C6-O7 153°; C5-C6-C8-O9 -178°; C6-C8-O9-H22 -1°; hydrogen bond O9-H···O7 1.93 Å | 11.22